**Bond dissociation enthalpy by substituent, computed (isolated molecules, 298.15 K, ±2 kJ/mol)**

| substituent | molecule | product | bond dissociation enthalpy (kJ/mol) |
| --- | --- | --- | --- |
| H | O=S(=O)(NCc1ccccc1)c1ccccc1 | O=S(=O)(NCc1ccccc1)c1[c]cccc1 + [H] | 478 |
| hydroxy | O=S(=O)(NCc1ccccc1)c1cccc(O)c1 | O=S(=O)(NCc1ccccc1)c1[c]c(O)ccc1 + [H] | 480 |
| methyl | Cc1cccc(S(=O)(=O)NCc2ccccc2)c1 | Cc1[c]c(S(=O)(=O)NCc2ccccc2)ccc1 + [H] | 481 |
| mercapto | O=S(=O)(NCc1ccccc1)c1cccc(S)c1 | O=S(=O)(NCc1ccccc1)c1[c]c(S)ccc1 + [H] | 482 |
| amino | Nc1cccc(S(=O)(=O)NCc2ccccc2)c1 | Nc1[c]c(S(=O)(=O)NCc2ccccc2)ccc1 + [H] | 483 |
| bromo | O=S(=O)(NCc1ccccc1)c1cccc(Br)c1 | O=S(=O)(NCc1ccccc1)c1[c]c(Br)ccc1 + [H] | 486 |
| fluoro | O=S(=O)(NCc1ccccc1)c1cccc(F)c1 | O=S(=O)(NCc1ccccc1)c1[c]c(F)ccc1 + [H] | 488 |
| chloro | O=S(=O)(NCc1ccccc1)c1cccc(Cl)c1 | O=S(=O)(NCc1ccccc1)c1[c]c(Cl)ccc1 + [H] | 488 |

| substituent | molecule | product | bond dissociation enthalpy (kJ/mol) |
| --- | --- | --- | --- |
| 4-(trifluoromethyl)phenyl | CC(C)CC(F)c1ccc(C(F)(F)F)cc1 | CC(C)C[CH]c1ccc(C(F)(F)F)cc1 + [F] | 424 |
| acetyl | CC(=O)C(F)CC(C)C | CC(=O)[CH]CC(C)C + [F] | 436 |
| H | CC(C)CCF | [CH2]CC(C)C + [F] | 471 |
| difluoromethyl | CC(C)CC(F)C(F)F | CC(C)C[CH]C(F)F + [F] | 471 |
| methyl | CC(C)CC(C)F | C[CH]CC(C)C + [F] | 481 |
| propargyl | C#CCC(F)CC(C)C | C#CC[CH]CC(C)C + [F] | 484 |